**Conformers of O=S(=O)(N[C@H]1CC[C@H]2C[C@H]3CC[C@H]3O[C@H]2C1)c1ccccc1 (calculated, gas phase, atoms numbered as in the SMILES, hydrogens last, ±0.1 kcal/mol)**

conformer: shape, ΔE (kcal/mol)
- 1: O1-S2-N4-C5 176°; S2-N4-C5-C6 136°; O1-S2-C17-C18 147°; hydrogen bond N4-H···O14 2.06 Å, 0.00
- 2: O1-S2-N4-C5 176°; S2-N4-C5-C6 130°; O1-S2-C17-C18 -35°; hydrogen bond N4-H···O14 2.04 Å, 0.03
- 3: O1-S2-N4-C5 32°; S2-N4-C5-C6 140°; O1-S2-C17-C18 -2°; hydrogen bond N4-H···O14 2.07 Å, 1.82
- 4: O1-S2-N4-C5 164°; S2-N4-C5-C6 145°; O1-S2-C17-C18 43°; hydrogen bond N4-H···O14 2.08 Å, 1.87
- 5: O1-S2-N4-C5 165°; S2-N4-C5-C6 131°; O1-S2-C17-C18 38°; hydrogen bond N4-H···O14 2.07 Å, 1.88